**Computed reaction enthalpies from bond strengths (gas phase, 298.15 K, bond dissociation enthalpies in kcal/mol, ±0.5 kcal/mol)**

CSC(=O)C(=O)C(=O)O + hydrogen chloride (Cl) → chloromethane (CCl) + O=C(O)C(=O)C(=O)S
Broken: C-S in CSC(=O)C(=O)C(=O)O 78.9, Cl-H in hydrogen chloride (Cl) 103.0
Formed: C-Cl in chloromethane (CCl) 83.6, S-H in O=C(O)C(=O)C(=O)S 90.3
ΔH = 181.9 - 173.9 = 8.0 kcal/mol

CSC(=O)C(=O)C(C)=O + hydrogen peroxide (OO) → methanol (CO) + CSC(=O)C(=O)C(=O)O
Broken: C-C in CSC(=O)C(=O)C(C)=O 76.8, O-O in hydrogen peroxide (OO) 50.1
Formed: C-O in methanol (CO) 91.8, C-O in CSC(=O)C(=O)C(=O)O 97.7
ΔH = 126.9 - 189.5 = -62.6 kcal/mol

CSC(=O)C(=O)CF + bromine (BrBr) → FCBr + CSC(=O)C(=O)Br
Broken: C-C in CSC(=O)C(=O)CF 83.3, Br-Br in bromine (BrBr) 46.0
Formed: C-Br in FCBr 69.8, C-Br in CSC(=O)C(=O)Br 66.8
ΔH = 129.3 - 136.6 = -7.3 kcal/mol

CSC(=O)C(=O)Cc1ccccc1 + hydrogen ([H][H]) → methane (C) + O=C(S)C(=O)Cc1ccccc1
Broken: C-S in CSC(=O)C(=O)Cc1ccccc1 77.6, H-H in hydrogen ([H][H]) 104.1
Formed: C-H in methane (C) 104.7, S-H in O=C(S)C(=O)Cc1ccccc1 89.3
ΔH = 181.7 - 194.0 = -12.3 kcal/mol

CSC(=O)C(=O)SC + hydrogen chloride (Cl) → CSC(=O)Cl + CSC=O
Broken: C-C in CSC(=O)C(=O)SC 70.4, Cl-H in hydrogen chloride (Cl) 103.0
Formed: C-Cl in CSC(=O)Cl 79.0, C-H in CSC=O 88.3
ΔH = 173.4 - 167.3 = 6.1 kcal/mol

C[Si](C)(C)C(=O)C(=O)CCl + methane (C) → CC(Cl)C(=O)C(=O)[Si](C)(C)C + hydrogen ([H][H])
Broken: C-H in C[Si](C)(C)C(=O)C(=O)CCl 88.0, C-H in methane (C) 104.7
Formed: C-C in CC(Cl)C(=O)C(=O)[Si](C)(C)C 79.9, H-H in hydrogen ([H][H]) 104.1
ΔH = 192.7 - 184.0 = 8.7 kcal/mol

Cc1ccc(C(=O)C(=O)C(=O)O)cc1 + chlorine (ClCl) → O=C(O)C(=O)Cl + Cc1ccc(C(=O)Cl)cc1
Broken: C-C in Cc1ccc(C(=O)C(=O)C(=O)O)cc1 71.5, Cl-Cl in chlorine (ClCl) 57.8
Formed: C-Cl in O=C(O)C(=O)Cl 80.8, C-Cl in Cc1ccc(C(=O)Cl)cc1 84.1
ΔH = 129.3 - 164.9 = -35.6 kcal/mol